**Reaction enthalpies from bond strengths (computed, gas phase, 298.15 K, bond dissociation enthalpies in kJ/mol, ±2 kJ/mol)**

CC(C)COC(=O)C(O)F + OO → OC(O)F + CC(C)COC(=O)O
Broken: C-C in CC(C)COC(=O)C(O)F 379.3, O-O in OO 209.5
Formed: C-O in OC(O)F 443.4, C-O in CC(C)COC(=O)O 466.9
ΔH = 588.8 - 910.3 = -321.5 kJ/mol

CC(C)COC(=O)C(O)S(C)(=O)=O + S → CS(=O)(=O)C(O)C(=O)OCS + CCC
Broken: C-C in CC(C)COC(=O)C(O)S(C)(=O)=O 380.8, S-H in S 380.5
Formed: C-S in CS(=O)(=O)C(O)C(=O)OCS 315.0, C-H in CCC 411.8
ΔH = 761.3 - 726.8 = 34.5 kJ/mol

CC(O)C(=O)OCC1CC1 + OO → O=C(OCC1CC1)C(O)O + CO
Broken: C-C in CC(O)C(=O)OCC1CC1 320.0, O-O in OO 209.5
Formed: C-O in O=C(OCC1CC1)C(O)O 354.4, C-O in CO 384.1
ΔH = 529.5 - 738.5 = -209.0 kJ/mol